**Reaction enthalpies from bond strengths (computed, gas phase, 298.15 K, bond dissociation enthalpies in kJ/mol, ±2 kJ/mol)**

CCCNS(=O)(=O)CF + [H][H] (hydrogen) -> F (hydrogen fluoride) + CCCNS(C)(=O)=O: ΔH -113 kJ/mol
  broken: F-C in CCCNS(=O)(=O)CF 457, H-H in [H][H] (hydrogen) 435
  formed: F-H in F (hydrogen fluoride) 570, C-H in CCCNS(C)(=O)=O 435

COCCC(=O)OO + Br (hydrogen bromide) -> COCCC(=O)Br + OO (hydrogen peroxide): ΔH 57 kJ/mol
  broken: C-O in COCCC(=O)OO 348, Br-H in Br (hydrogen bromide) 365
  formed: C-Br in COCCC(=O)Br 292, O-H in OO (hydrogen peroxide) 364

CC(=O)N(C)CC=O + C (methane) -> CCC(=O)N(C)CC=O + [H][H] (hydrogen): ΔH 53 kJ/mol
  broken: C-H in CC(=O)N(C)CC=O 414, C-H in C (methane) 438
  formed: C-C in CCC(=O)N(C)CC=O 364, H-H in [H][H] (hydrogen) 435